Heats of reaction (computed, isolated molecules, 298.15 K, machine-learned potential, ±0.6 kcal/mol)

{"reaction": "COC(=O)CC(=O)OC + ClCl → COC(=O)CC(=O)OCCl + Cl", "delta_h_kcal_per_mol": -27.8}
{"reaction": "COC(=O)CC(=O)OC + C → CCC(=O)OC + COC=O", "delta_h_kcal_per_mol": 6.0}
{"reaction": "COC(=O)CC(=O)OC + C → 2 COC(C)=O", "delta_h_kcal_per_mol": -1.0}
{"reaction": "COC(=O)CC(=O)OC + ClCl → COC(=O)C(Cl)C(=O)OC + Cl", "delta_h_kcal_per_mol": -21.8}
{"reaction": "COC(=O)CC(=O)OC + O → CO + COC(=O)CC(=O)O", "delta_h_kcal_per_mol": 4.6}
{"reaction": "CCC(Br)C1CO1 + N → CCC(N)C1CO1 + Br", "delta_h_kcal_per_mol": 4.8}
{"reaction": "CCC(Br)C1CO1 + ClCl → ClCCC(Br)C1CO1 + Cl", "delta_h_kcal_per_mol": -28.5}
{"reaction": "CCC(Br)C1CO1 + O → CCC(Br)C(O)CO", "delta_h_kcal_per_mol": -22.7}
{"reaction": "CCC(Br)C1CO1 → CC=CC1CO1 + Br", "delta_h_kcal_per_mol": 17.3}
{"reaction": "CCC(Br)C1CO1 + Cl → CCC(Cl)C1CO1 + Br", "delta_h_kcal_per_mol": 2.2}
{"reaction": "CCC(Br)C1CO1 → CCC=C1CO1 + Br", "delta_h_kcal_per_mol": 25.3}
{"reaction": "CCC(Br)C1CO1 + C → CC + CC(Br)C1CO1", "delta_h_kcal_per_mol": 3.0}
{"reaction": "CCC(Br)C1CO1 + ClCl → CCC(Br)C1OC1Cl + Cl", "delta_h_kcal_per_mol": -30.1}